# Geometry and vibrations of COCC/C=C\O, C5H10O2, calculated (isolated molecules, Å, at the energy minimum)

Vibrational wavenumbers, cm⁻¹: 62, 80, 154, 231, 248, 259, 316, 438, 579, 661, 687, 744, 832, 908, 957, 1024, 1043, 1094, 1130, 1165, 1189, 1213, 1258, 1278, 1309, 1367, 1416, 1428, 1462, 1480, 1484, 1500, 1512, 1527, 1706, 2994, 3010, 3026, 3044, 3071, 3095, 3148, 3185, 3207, 3619
Zero-point energy: 4.038 eV
Entropy at 298.15 K (vibrations below 60 cm^-1 counted as 60): 370.0 J/(mol K)
Rotational constants (GHz): 3.944, 1.924, 1.410

17
COCC/C=C\O
C -2.34 0.53 0.03
O -0.97 0.56 -0.27
C -0.48 -0.69 -0.73
C 1.02 -0.59 -0.88
C 1.80 -0.54 0.41
C 1.82 0.49 1.26
O 1.11 1.64 1.16
H -2.55 -0.19 0.83
H -2.92 0.25 -0.86
H -2.63 1.52 0.36
H -0.95 -0.92 -1.69
H -0.75 -1.47 -0.02
H 1.23 0.30 -1.49
H 1.36 -1.45 -1.47
H 2.42 -1.39 0.66
H 2.46 0.48 2.13
H 0.36 1.47 0.57